Computed proton affinities (gas phase, 298.15 K, ±0.5 kcal/mol)

C#CCSCC(C)(C)C

ion formed: atom, proton affinity (kcal/mol)
- C#CC[SH+]CC(C)(C)C: S, 203.2

C#CCSCC(C)=O

- C#CCSCC(C)=[OH+]: O, 201.8
- C#CC[SH+]CC(C)=O: S, 200.0

C#CCSCC(F)(F)F

- C#CC[SH+]CC(F)(F)F: S, 186.1

C#CCSCC1CC1

- C#CC[SH+]CC1CC1: S, 201.9